Computed positions (Å), displacements from the relaxed shape (Å), forces (eV/Å, ±0.009) and work on the way back, half of force times distance (eV), distorted molecules. Atoms in the order of the SMILES, hydrogens last

OCC[C@@H]1CC[C@H](Cl)C1

22
positions, displacements, forces, work
O 1.25 -0.90 2.64 -0.02 -0.08 -0.03 4.19 2.51 3.91 0.20
C 0.76 0.43 2.38 0.02 -0.03 0.05 0.57 -0.53 -1.99 0.04
C -0.34 0.10 1.35 0.11 -0.16 -0.08 -5.06 5.20 8.53 1.04
C -0.08 -0.50 0.12 0.04 -0.02 -0.02 -5.55 7.00 -0.41 0.18
C 0.85 0.35 -0.58 -0.05 0.08 0.16 5.39 -6.84 -2.82 0.63
C 0.47 -0.07 -1.89 0.00 -0.05 0.28 1.79 3.42 -10.17 1.51
C -0.95 0.15 -2.17 0.10 0.13 -0.09 -3.11 -3.08 2.44 0.47
Cl -1.75 1.76 -1.92 -0.14 0.03 0.08 0.98 -0.57 -0.74 0.11
C -1.44 -0.76 -0.64 -0.09 -0.06 0.13 1.78 5.90 -2.12 0.39
H 2.07 -0.60 3.31 0.07 0.09 0.04 -3.03 -2.10 -2.56 0.25
H 0.42 1.01 3.29 -0.02 0.01 0.06 0.07 -0.94 -1.10 0.04
H 1.58 1.04 1.86 0.08 -0.02 0.04 -0.86 -0.61 0.75 0.01
H -0.87 1.27 1.34 0.01 0.04 0.15 1.06 -3.04 -0.96 0.13
H -1.17 -0.40 2.11 0.04 -0.10 0.13 1.81 0.56 -2.30 0.14
H 0.18 -1.36 0.16 -0.12 0.09 -0.25 4.37 -10.48 1.26 0.89
H 0.98 1.28 -0.36 0.14 -0.06 0.19 -0.37 5.85 1.07 0.10
H 2.00 -0.03 -0.57 0.07 0.01 -0.03 -2.33 0.57 0.85 0.09
H 0.94 0.78 -3.01 0.08 0.11 -0.10 -0.41 -1.62 2.92 0.25
H 0.83 -0.98 -2.55 0.07 0.05 -0.09 -0.58 1.18 2.48 0.10
H -1.38 -0.47 -3.02 0.18 -0.06 -0.08 0.47 1.51 0.75 0.03
H -2.21 -0.04 -0.32 0.07 0.30 0.00 -0.23 -1.64 0.11 0.25
H -1.51 -1.66 -1.14 -0.02 0.10 -0.16 -0.96 -2.29 0.09 0.11

Sum of the work: 6.97 eV. Energy above the relaxed shape: 7.85 eV

COOCN

12
positions, displacements, forces, work
C 1.68 0.97 0.22 -0.07 -0.01 -0.03 1.73 0.73 0.54 0.07
O 0.96 -0.23 0.21 -0.01 -0.03 -0.02 0.03 0.84 -0.02 0.01
O -0.31 0.18 0.78 0.00 -0.02 -0.03 -0.78 -0.65 -0.22 -0.01
C -1.28 -0.17 -0.27 0.00 -0.06 -0.08 -2.62 0.83 5.86 0.26
N -1.52 -1.50 -0.45 -0.04 -0.01 0.02 2.05 -1.22 -2.99 0.06
H 2.67 0.70 -0.17 -0.05 0.02 -0.03 -0.39 0.11 0.19 -0.01
H 1.83 1.36 1.28 -0.03 0.00 0.01 -0.36 -0.49 -1.17 0.00
H 1.30 1.81 -0.41 -0.02 0.06 -0.02 -0.28 -0.88 0.38 0.03
H -1.02 0.43 -1.01 -0.01 0.02 0.10 1.11 1.43 -3.85 0.18
H -2.21 0.31 0.18 -0.02 -0.01 -0.04 0.99 -0.46 -0.37 0.00
H -0.65 -1.92 -0.84 -0.02 -0.02 0.01 -1.03 0.07 0.29 -0.01
H -1.76 -2.02 0.35 -0.05 -0.02 -0.02 -0.45 -0.30 1.35 0.00

Sum of the work: 0.59 eV. Energy above the relaxed shape: 0.59 eV

N#C[C@@H]1C=CCC[C@H]1CCl

20
positions, displacements, forces, work
N -2.34 2.54 -0.82 0.02 0.05 -0.01 2.98 -5.37 0.46 0.11
C -1.74 1.48 -0.73 0.01 -0.04 0.02 -2.97 5.75 -0.53 0.14
C -0.90 0.28 -0.62 0.03 -0.02 0.03 -0.07 0.04 -1.78 0.03
C -1.64 -0.75 0.15 0.02 0.01 0.00 -0.99 -0.14 -0.20 0.01
C -1.05 -1.51 1.05 0.00 0.02 0.00 -0.44 -1.16 0.61 0.01
C 0.40 -1.46 1.33 -0.02 -0.01 -0.02 0.91 -0.06 1.82 0.03
C 1.16 -0.69 0.30 -0.01 -0.02 0.02 0.77 0.64 -1.24 0.02
C 0.46 0.64 -0.02 0.02 0.01 0.03 -0.04 -1.41 -1.51 0.03
C 1.26 1.54 -0.94 0.01 -0.02 0.00 0.18 -0.28 -0.03 0.00
Cl 1.64 0.81 -2.57 0.00 0.00 -0.05 -0.17 0.29 0.84 0.02
H -0.77 -0.08 -1.70 0.02 -0.02 -0.03 -0.01 0.39 1.32 0.02
H -2.71 -0.85 -0.05 0.01 0.02 -0.01 0.45 0.04 0.08 0.00
H -1.64 -2.27 1.58 0.00 -0.01 -0.01 0.21 0.40 -0.19 0.00
H 0.57 -0.95 2.33 0.01 0.03 0.00 -0.28 -0.51 -0.85 0.01
H 0.84 -2.46 1.46 0.01 0.00 0.02 -0.36 0.30 -0.14 0.00
H 1.25 -1.27 -0.66 0.00 0.00 -0.04 -0.10 0.39 0.76 0.02
H 2.18 -0.47 0.63 0.00 -0.02 0.02 -0.15 -0.22 0.00 0.00
H 0.26 1.18 0.87 -0.01 0.00 -0.01 0.04 0.61 1.06 0.01
H 2.19 1.82 -0.47 -0.01 0.02 0.00 0.32 -0.14 -0.12 0.00
H 0.71 2.44 -1.12 0.01 -0.03 0.04 -0.30 0.43 -0.37 0.02

Sum of the work: 0.46 eV. Energy above the relaxed shape: 0.45 eV

CN1CCN([N+](=O)[O-])CC1

21
positions, displacements, forces, work
C 0.67 0.82 -2.44 0.00 0.00 0.00 0.04 -0.02 -0.05 0.00
N 0.25 0.70 -1.05 0.00 0.00 0.00 -0.39 0.08 -0.22 0.00
C -0.94 -0.12 -0.94 0.00 0.00 0.00 -2.42 1.51 -1.97 0.00
C -1.43 -0.17 0.49 0.00 0.00 0.00 -0.24 0.19 -0.12 0.00
N -0.34 -0.66 1.34 0.00 0.00 0.00 0.06 -0.02 -0.04 0.00
N -0.72 -0.91 2.65 0.00 0.00 0.00 -0.03 -0.02 0.00 0.00
O 0.16 -0.93 3.49 0.00 0.00 0.00 0.01 0.00 0.00 0.00
O -1.90 -1.14 2.86 0.00 0.00 0.00 0.02 0.00 -0.01 0.00
C 0.91 0.08 1.22 0.00 0.00 0.00 -0.01 0.01 0.00 0.00
C 1.31 0.12 -0.25 0.00 0.00 0.00 -0.03 -0.13 0.06 0.00
H 1.55 1.46 -2.50 0.00 0.00 0.00 0.02 0.00 0.01 0.00
H -0.13 1.28 -3.02 0.00 0.00 0.00 0.00 -0.01 0.03 0.00
H 0.90 -0.16 -2.88 0.00 0.00 0.00 -0.01 0.03 0.01 0.00
H -1.96 0.44 -1.74 -0.23 0.13 -0.18 3.18 -1.78 2.53 0.71
H -0.75 -1.14 -1.29 0.00 0.00 0.00 -0.22 0.14 -0.21 0.00
H -2.27 -0.85 0.58 0.00 0.00 0.00 0.01 0.00 -0.01 0.00
H -1.74 0.83 0.82 0.00 0.00 0.00 0.01 -0.02 -0.01 0.00
H 1.67 -0.44 1.80 0.00 0.00 0.00 0.01 0.00 0.00 0.00
H 0.80 1.09 1.60 0.00 0.00 0.00 0.00 0.01 0.00 0.00
H 1.54 -0.91 -0.59 0.00 0.00 0.00 0.01 0.02 0.01 0.00
H 2.21 0.72 -0.35 0.00 0.00 0.00 -0.01 0.02 -0.02 0.00

Sum of the work: 0.71 eV. Energy above the relaxed shape: 0.98 eV